Electron affinities of radicals (calculated, isolated molecules, 298.15 K, ±0.02 eV):

| radical | anion | electron affinity (eV) |
| --- | --- | --- |
| [NH]c1ccc(Br)cn1 | [NH-]c1ccc(Br)cn1 | 2.298 |